Calculated reaction thermochemistry (isolated molecules, 298.15 K, from a machine-learned potential, ±0.7 kcal/mol):

reaction: heat of reaction (kcal/mol)
- CC(O)C(=O)OCC(C)(C)C + ClCl -> CC(C)(C)COC(=O)C(O)CCl + Cl: -27.5
- CC(O)C(=O)OCC(C)(C)C + ClCl -> CC(O)C(=O)OCC(C)(C)CCl + Cl: -28.4
- CC(O)C(=O)OCC(C)(C)C -> CC(=O)C(=O)OCC(C)(C)C + [H][H]: 21.0
- CC(O)C(=O)OCC(C)(C)C + O -> CC(C)(C)CO + CC(O)C(=O)O: 5.5